## Calculated enthalpies of homolysis (gas phase, 298.15 K, machine-learned potential, ±0.5 kcal/mol)

### CCc1cc(C=O)on1

bond	radicals formed	enthalpy of homolysis (kcal/mol)
C-H	CCc1[c]c(C=O)on1 + hydrogen atom, [H]	122.0
C-C	ethyl radical, [CH2]C + O=Cc1c[c]no1	109.9
C-H	[CH2]Cc1cc(C=O)on1 + hydrogen atom, [H]	102.0
C-C	CCc1c[c]on1 + formyl radical, [CH]=O	102.0
C-H	CCc1cc([C]=O)on1 + hydrogen atom, [H]	92.4
C-H	C[CH]c1cc(C=O)on1 + hydrogen atom, [H]	90.2
C-C	methyl radical, [CH3] + [CH2]c1cc(C=O)on1	81.5

### CCc1cc(CN)on1

bond	radicals formed	enthalpy of homolysis (kcal/mol)
C-H	CCc1[c]c(CN)on1 + hydrogen atom, [H]	120.8
C-C	ethyl radical, [CH2]C + NCc1c[c]no1	108.4
C-C	CCc1c[c]on1 + [CH2]N	103.3
C-H	[CH2]Cc1cc(CN)on1 + hydrogen atom, [H]	101.8
N-H	CCc1cc(C[NH])on1 + hydrogen atom, [H]	101.5
C-H	C[CH]c1cc(CN)on1 + hydrogen atom, [H]	90.4
C-H	CCc1cc([CH]N)on1 + hydrogen atom, [H]	81.2
C-C	methyl radical, [CH3] + [CH2]c1cc(CN)on1	80.9
C-N	[CH2]c1cc(CC)no1 + amino radical, [NH2]	72.9

### CCc1cc(OC)no1

bond	radicals formed	enthalpy of homolysis (kcal/mol)
C-H	CCc1[c]c(OC)no1 + hydrogen atom, [H]	122.1
C-C	ethyl radical, [CH2]C + COc1c[c]on1	111.1
C-O	CCc1c[c]no1 + methoxy radical, C[O]	107.6
C-H	[CH2]Cc1cc(OC)no1 + hydrogen atom, [H]	102.3
C-H	[CH2]Oc1cc(CC)on1 + hydrogen atom, [H]	99.5
C-H	C[CH]c1cc(OC)no1 + hydrogen atom, [H]	87.2
C-C	methyl radical, [CH3] + [CH2]c1cc(OC)no1	78.1
C-O	CCc1cc([O])no1 + methyl radical, [CH3]	69.7

### CCc1cc(OC)on1

bond	radicals formed	enthalpy of homolysis (kcal/mol)
C-H	CCc1[c]c(OC)on1 + hydrogen atom, [H]	121.3
C-O	CCc1c[c]on1 + methoxy radical, C[O]	108.7
C-C	ethyl radical, [CH2]C + COc1c[c]no1	107.9
C-H	[CH2]Cc1cc(OC)on1 + hydrogen atom, [H]	101.8
C-H	[CH2]Oc1cc(CC)no1 + hydrogen atom, [H]	99.5
C-H	C[CH]c1cc(OC)on1 + hydrogen atom, [H]	90.4
C-C	methyl radical, [CH3] + [CH2]c1cc(OC)on1	81.1
C-O	CCc1cc([O])on1 + methyl radical, [CH3]	55.3

### CCc1cc(S)no1

bond	radicals formed	enthalpy of homolysis (kcal/mol)
C-H	CCc1[c]c(S)no1 + hydrogen atom, [H]	121.7
C-C	ethyl radical, [CH2]C + Sc1c[c]on1	111.4
C-H	[CH2]Cc1cc(S)no1 + hydrogen atom, [H]	102.4
C-S	CCc1c[c]no1 + sulfanyl radical, [SH]	91.6
C-H	C[CH]c1cc(S)no1 + hydrogen atom, [H]	86.9
S-H	CCc1cc([S])no1 + hydrogen atom, [H]	84.2
C-C	methyl radical, [CH3] + [CH2]c1cc(S)no1	78.0

### CN(C)c1cc(F)no1

bond	radicals formed	enthalpy of homolysis (kcal/mol)
C-F	CN(C)c1c[c]no1 + fluorine atom, [F]	127.4
C-H	CN(C)c1[c]c(F)no1 + hydrogen atom, [H]	122.8
C-N	C[N]C + Fc1c[c]on1	107.2
C-H	[CH2]N(C)c1cc(F)no1 + hydrogen atom, [H]	92.8
C-N	methyl radical, [CH3] + C[N]c1cc(F)no1	69.8